Electron affinities of radicals (calculated, isolated molecules, 298.15 K, machine-learned potential, ±0.02 eV):

radical	anion	electron affinity (eV)
CCO[CH]C#N	CCO[CH-]C#N	1.158
CO[C]1CC(Cc2ccccc2)OC1=O	CO[C-]1CC(Cc2ccccc2)OC1=O	1.342
[CH2]C(=O)Nc1csc(F)n1	[CH2-]C(=O)Nc1csc(F)n1	2.066
[CH2]S(=O)c1ccc[nH]1	[CH2-]S(=O)c1ccc[nH]1	2.136
CON1C[C](S(C)(=O)=O)CC1=O	CON1C[C-](S(C)(=O)=O)CC1=O	2.446
CON1CC(S(C)(=O)=O)[CH]C1=O	CON1CC(S(C)(=O)=O)[CH-]C1=O	2.691
[CH2]S(=O)(=O)C1CC(=O)N(OC)C1	[CH2-]S(=O)(=O)C1CC(=O)N(OC)C1	2.708
CS(=O)C1=CC=C[N]1	CS(=O)c1ccc[n-]1	2.834
CC(=O)[N]c1csc(F)n1	CC(=O)[N-]c1csc(F)n1	2.936
[O]B(O)Cc1ccccc1	[O-]B(O)Cc1ccccc1	3.193
FC(F)(F)C1=NC(Cl)=C[N]1	FC(F)(F)c1nc(Cl)c[n-]1	3.598